Proton affinity by substituent (computed, gas phase, 298.15 K, machine-learned potential, ±0.02 eV)

substituent: molecule; product; proton affinity (eV)
cyano: N#Cc1ccc([N+](=O)[O-])nn1; N#Cc1ccc([N+](=O)[O-])n[nH+]1; 8.307
fluoro: O=[N+]([O-])c1ccc(F)nn1; O=[N+]([O-])c1ccc(F)[nH+]n1; 8.461
trifluoromethyl: O=[N+]([O-])c1ccc(C(F)(F)F)nn1; O=[N+]([O-])c1ccc(C(F)(F)F)[nH+]n1; 8.473
methylsulfonyl: CS(=O)(=O)c1ccc([N+](=O)[O-])nn1; CS(=O)(=O)c1ccc([N+](=O)[O-])n[nH+]1; 8.624
formyl: O=Cc1ccc([N+](=O)[O-])nn1; O=Cc1ccc([N+](=O)[O-])n[nH+]1; 8.638
chloro: O=[N+]([O-])c1ccc(Cl)nn1; O=[N+]([O-])c1ccc(Cl)[nH+]n1; 8.682
carbamoyl: NC(=O)c1ccc([N+](=O)[O-])nn1; NC(=O)c1ccc([N+](=O)[O-])n[nH+]1; 8.741
hydroxy: O=[N+]([O-])c1ccc(O)nn1; O=[N+]([O-])c1ccc(O)[nH+]n1; 8.742
bromo: O=[N+]([O-])c1ccc(Br)nn1; O=[N+]([O-])c1ccc(Br)[nH+]n1; 8.744
carboxy: O=C(O)c1ccc([N+](=O)[O-])nn1; O=C(O)c1ccc([N+](=O)[O-])n[nH+]1; 8.745
acetyl: CC(=O)c1ccc([N+](=O)[O-])nn1; CC(=O)c1ccc([N+](=O)[O-])n[nH+]1; 8.838
H: O=[N+]([O-])c1cccnn1; O=[N+]([O-])c1ccc[nH+]n1; 8.849
mercapto: O=[N+]([O-])c1ccc(S)nn1; O=[N+]([O-])c1ccc(S)[nH+]n1; 8.863
ethynyl: C#Cc1ccc([N+](=O)[O-])nn1; C#Cc1ccc([N+](=O)[O-])n[nH+]1; 8.962
methoxy: COc1ccc([N+](=O)[O-])nn1; COc1ccc([N+](=O)[O-])n[nH+]1; 8.988
methoxycarbonyl: COC(=O)c1ccc([N+](=O)[O-])nn1; COC(=O)c1ccc([N+](=O)[O-])n[nH+]1; 9.029
methylthio: CSc1ccc([N+](=O)[O-])nn1; CSc1ccc([N+](=O)[O-])n[nH+]1; 9.087
methyl: Cc1ccc([N+](=O)[O-])nn1; Cc1ccc([N+](=O)[O-])n[nH+]1; 9.095
vinyl: C=Cc1ccc([N+](=O)[O-])nn1; C=Cc1ccc([N+](=O)[O-])n[nH+]1; 9.112
acetoxy: CC(=O)Oc1ccc([N+](=O)[O-])nn1; CC(=O)Oc1ccc([N+](=O)[O-])n[nH+]1; 9.124
amino: Nc1ccc([N+](=O)[O-])nn1; Nc1ccc([N+](=O)[O-])n[nH+]1; 9.190
ethyl: CCc1ccc([N+](=O)[O-])nn1; CCc1ccc([N+](=O)[O-])n[nH+]1; 9.191
hydroxymethyl: O=[N+]([O-])c1ccc(CO)nn1; O=[N+]([O-])c1ccc(CO)[nH+]n1; 9.200
cyclopropyl: O=[N+]([O-])c1ccc(C2CC2)nn1; O=[N+]([O-])c1ccc(C2CC2)[nH+]n1; 9.223
isopropyl: CC(C)c1ccc([N+](=O)[O-])nn1; CC(C)c1ccc([N+](=O)[O-])n[nH+]1; 9.224
phenyl: O=[N+]([O-])c1ccc(-c2ccccc2)nn1; O=[N+]([O-])c1ccc(-c2ccccc2)[nH+]n1; 9.291
tert-butyl: CC(C)(C)c1ccc([N+](=O)[O-])nn1; CC(C)(C)c1ccc([N+](=O)[O-])n[nH+]1; 9.306
benzyl: O=[N+]([O-])c1ccc(Cc2ccccc2)nn1; O=[N+]([O-])c1ccc(Cc2ccccc2)[nH+]n1; 9.377
aminomethyl: NCc1ccc([N+](=O)[O-])nn1; NCc1ccc([N+](=O)[O-])n[nH+]1; 9.428
dimethylamino: CN(C)c1ccc([N+](=O)[O-])nn1; CN(C)c1ccc([N+](=O)[O-])n[nH+]1; 9.533

nitro: O=[N+]([O-])c1ccc([N+](=O)[O-])nc1; O=[N+]([O-])c1ccc([N+](=O)[O-])[nH+]c1; 8.507
cyano: N#Cc1ccc([N+](=O)[O-])nc1; N#Cc1ccc([N+](=O)[O-])[nH+]c1; 8.524
trifluoromethyl: O=[N+]([O-])c1ccc(C(F)(F)F)cn1; O=[N+]([O-])c1ccc(C(F)(F)F)c[nH+]1; 8.689
methylsulfonyl: CS(=O)(=O)c1ccc([N+](=O)[O-])nc1; CS(=O)(=O)c1ccc([N+](=O)[O-])[nH+]c1; 8.762
fluoro: O=[N+]([O-])c1ccc(F)cn1; O=[N+]([O-])c1ccc(F)c[nH+]1; 8.774
formyl: O=Cc1ccc([N+](=O)[O-])nc1; O=Cc1ccc([N+](=O)[O-])[nH+]c1; 8.817
chloro: O=[N+]([O-])c1ccc(Cl)cn1; O=[N+]([O-])c1ccc(Cl)c[nH+]1; 8.839
bromo: O=[N+]([O-])c1ccc(Br)cn1; O=[N+]([O-])c1ccc(Br)c[nH+]1; 8.871
carboxy: O=C(O)c1ccc([N+](=O)[O-])nc1; O=C(O)c1ccc([N+](=O)[O-])[nH+]c1; 8.901
acetyl: CC(=O)c1ccc([N+](=O)[O-])nc1; CC(=O)c1ccc([N+](=O)[O-])[nH+]c1; 8.970
carbamoyl: NC(=O)c1ccc([N+](=O)[O-])nc1; NC(=O)c1ccc([N+](=O)[O-])[nH+]c1; 8.978
ethynyl: C#Cc1ccc([N+](=O)[O-])nc1; C#Cc1ccc([N+](=O)[O-])[nH+]c1; 9.002
methoxycarbonyl: COC(=O)c1ccc([N+](=O)[O-])nc1; COC(=O)c1ccc([N+](=O)[O-])[nH+]c1; 9.020
mercapto: O=[N+]([O-])c1ccc(S)cn1; O=[N+]([O-])c1ccc(S)c[nH+]1; 9.030
H: O=[N+]([O-])c1ccccn1; O=[N+]([O-])c1cccc[nH+]1; 9.040
hydroxy: O=[N+]([O-])c1ccc(O)cn1; O=[N+]([O-])c1ccc(O)c[nH+]1; 9.062
acetoxy: CC(=O)Oc1ccc([N+](=O)[O-])nc1; CC(=O)Oc1ccc([N+](=O)[O-])[nH+]c1; 9.133
vinyl: C=Cc1ccc([N+](=O)[O-])nc1; C=Cc1ccc([N+](=O)[O-])[nH+]c1; 9.167
methyl: Cc1ccc([N+](=O)[O-])nc1; Cc1ccc([N+](=O)[O-])[nH+]c1; 9.189
methylthio: CSc1ccc([N+](=O)[O-])nc1; CSc1ccc([N+](=O)[O-])[nH+]c1; 9.214
methoxy: COc1ccc([N+](=O)[O-])nc1; COc1ccc([N+](=O)[O-])[nH+]c1; 9.222
ethyl: CCc1ccc([N+](=O)[O-])nc1; CCc1ccc([N+](=O)[O-])[nH+]c1; 9.232
isopropyl: CC(C)c1ccc([N+](=O)[O-])nc1; CC(C)c1ccc([N+](=O)[O-])[nH+]c1; 9.270
hydroxymethyl: O=[N+]([O-])c1ccc(CO)cn1; O=[N+]([O-])c1ccc(CO)c[nH+]1; 9.274
phenyl: O=[N+]([O-])c1ccc(-c2ccccc2)cn1; O=[N+]([O-])c1ccc(-c2ccccc2)c[nH+]1; 9.279
acetamido: CC(=O)Nc1ccc([N+](=O)[O-])nc1; CC(=O)Nc1ccc([N+](=O)[O-])[nH+]c1; 9.291
cyclopropyl: O=[N+]([O-])c1ccc(C2CC2)cn1; O=[N+]([O-])c1ccc(C2CC2)c[nH+]1; 9.292
amino: Nc1ccc([N+](=O)[O-])nc1; Nc1ccc([N+](=O)[O-])[nH+]c1; 9.327
tert-butyl: CC(C)(C)c1ccc([N+](=O)[O-])nc1; CC(C)(C)c1ccc([N+](=O)[O-])[nH+]c1; 9.330
aminomethyl: NCc1ccc([N+](=O)[O-])nc1; NCc1ccc([N+](=O)[O-])[nH+]c1; 9.335
benzyl: O=[N+]([O-])c1ccc(Cc2ccccc2)cn1; O=[N+]([O-])c1ccc(Cc2ccccc2)c[nH+]1; 9.343
dimethylamino: CN(C)c1ccc([N+](=O)[O-])nc1; CN(C)c1ccc([N+](=O)[O-])[nH+]c1; 9.570